Computed bond dissociation enthalpies of NNCC(=O)Oc1nnns1 (gas phase, 298.15 K, some bonds left out, ±0.02 eV)

{"bond": "N-N", "radicals_formed": "amino radical ([NH2]) + [NH]CC(=O)Oc1nnns1", "bond_dissociation_enthalpy_ev": 2.914}
{"bond": "C-N", "radicals_formed": "[NH]N + [CH2]C(=O)Oc1nnns1", "bond_dissociation_enthalpy_ev": 2.761}
{"bond": "C-C", "radicals_formed": "[CH2]NN + O=[C]Oc1nnns1", "bond_dissociation_enthalpy_ev": 3.981}
{"bond": "C-O", "radicals_formed": "NNC[C]=O + [O]c1nnns1", "bond_dissociation_enthalpy_ev": 3.390}
{"bond": "N-H", "radicals_formed": "[NH]NCC(=O)Oc1nnns1 + hydrogen atom ([H])", "bond_dissociation_enthalpy_ev": 3.658}
{"bond": "N-H", "radicals_formed": "N[N]CC(=O)Oc1nnns1 + hydrogen atom ([H])", "bond_dissociation_enthalpy_ev": 3.573}
{"bond": "C-H", "radicals_formed": "NN[CH]C(=O)Oc1nnns1 + hydrogen atom ([H])", "bond_dissociation_enthalpy_ev": 3.454}